Calculated vibrations (gas phase, harmonic):

CO[C@@H]1CCC[C@H]([C@@](CCn2cnnn2)([C@@H](F)CS)P(C)C)CC1, C16H30FN4OPS

Frequencies (harmonic, cm-1): 23, 31, 38, 39, 53, 65, 70, 83, 108, 118, 140, 147, 152, 162, 184, 191, 211, 218, 226, 233, 237, 254, 266, 269, 277, 286, 298, 310, 320, 329, 354, 356, 361, 378, 413, 430, 482, 520, 560, 609, 649, 675, 678, 705, 726, 731, 738, 754, 774, 779, 803, 826, 827, 856, 862, 875, 877, 883, 909, 925, 945, 952, 965, 970, 982, 1001, 1034, 1044, 1053, 1064, 1066, 1076, 1088, 1095, 1118, 1133, 1138, 1144, 1150, 1173, 1186, 1194, 1207, 1211, 1226, 1228, 1235, 1276, 1283, 1286, 1291, 1306, 1318, 1324, 1327, 1338, 1349, 1355, 1369, 1374, 1376, 1383, 1389, 1398, 1404, 1412, 1416, 1423, 1429, 1457, 1465, 1465, 1476, 1477, 1479, 1480, 1481, 1488, 1490, 1499, 1502, 1503, 1510, 1521, 1522, 1532, 2714, 2984, 2989, 2994, 3028, 3036, 3041, 3041, 3042, 3049, 3051, 3058, 3061, 3062, 3071, 3076, 3086, 3088, 3091, 3103, 3112, 3119, 3120, 3124, 3130, 3139, 3142, 3143, 3161, 3283
Zero-point energy: 1212.0 kJ/mol
Entropy at 298.15 K (vibrations below 60 cm^-1 counted as 60): 727.5 J/(mol K)
Rotational constants (GHz): 0.200, 0.173, 0.123

CSC/C(=N/O)OC(F)(F)F, C4H6F3NO2S

Frequencies (harmonic, cm-1): 35, 50, 66, 83, 137, 156, 183, 233, 271, 353, 369, 424, 442, 461, 562, 588, 618, 701, 710, 732, 770, 836, 871, 981, 987, 999, 1037, 1188, 1217, 1241, 1275, 1311, 1321, 1363, 1422, 1466, 1475, 1488, 1725, 3047, 3087, 3138, 3149, 3150, 3837
Zero-point energy: 296.4 kJ/mol
Entropy at 298.15 K (vibrations below 60 cm^-1 counted as 60): 455.6 J/(mol K)
Rotational constants (GHz): 1.257, 0.728, 0.536

CC(=O)N[C@@H](CP(C)C)C(=O)O, C7H14NO3P

Frequencies (harmonic, cm-1): 36, 38, 51, 67, 83, 87, 132, 173, 191, 202, 223, 232, 268, 293, 352, 358, 471, 495, 516, 582, 611, 642, 649, 682, 712, 728, 767, 791, 837, 887, 907, 946, 970, 972, 1018, 1032, 1061, 1153, 1180, 1223, 1245, 1273, 1314, 1316, 1330, 1361, 1402, 1422, 1455, 1468, 1468, 1478, 1480, 1484, 1494, 1546, 1740, 1812, 3025, 3028, 3034, 3054, 3057, 3112, 3113, 3114, 3128, 3135, 3139, 3152, 3619, 3775
Zero-point energy: 557.4 kJ/mol
Entropy at 298.15 K (vibrations below 60 cm^-1 counted as 60): 517.0 J/(mol K)
Rotational constants (GHz): 0.848, 0.685, 0.462

CC(=O)NCc1cc(CO)c(C(=O)Nc2ccccc2)nn1, C15H16N4O3

Frequencies (harmonic, cm-1): 11, 26, 36, 39, 53, 64, 67, 80, 103, 122, 164, 192, 205, 229, 243, 267, 306, 330, 337, 377, 413, 424, 430, 433, 469, 485, 517, 580, 589, 623, 624, 634, 642, 656, 700, 709, 738, 750, 768, 774, 829, 848, 850, 859, 899, 923, 959, 971, 986, 993, 1006, 1007, 1016, 1042, 1050, 1061, 1092, 1104, 1114, 1133, 1160, 1174, 1200, 1202, 1236, 1242, 1268, 1274, 1293, 1310, 1345, 1359, 1381, 1392, 1409, 1420, 1444, 1455, 1470, 1480, 1484, 1495, 1502, 1535, 1552, 1579, 1594, 1632, 1646, 1654, 1726, 1741, 3041, 3060, 3082, 3106, 3144, 3145, 3152, 3172, 3187, 3188, 3198, 3212, 3256, 3529, 3661, 3731
Zero-point energy: 792.3 kJ/mol
Entropy at 298.15 K (vibrations below 60 cm^-1 counted as 60): 623.2 J/(mol K)
Rotational constants (GHz): 0.740, 0.112, 0.101